Bond dissociation enthalpy by substituent (computed, isolated molecules, 298.15 K, machine-learned potential, ±3 kJ/mol)

substituent	molecule	product	bond dissociation enthalpy (kJ/mol)
acetamido	CC(=O)NCNS(=O)(=O)C[N+](=O)[O-]	CC(=O)NCN[S](=O)=O + [CH2][N+](=O)[O-]	281.4
ethynyl	C#CCNS(=O)(=O)C[N+](=O)[O-]	C#CCN[S](=O)=O + [CH2][N+](=O)[O-]	284.7
acetoxy	CC(=O)OCNS(=O)(=O)C[N+](=O)[O-]	CC(=O)OCN[S](=O)=O + [CH2][N+](=O)[O-]	276.8
trifluoromethyl	O=[N+]([O-])CS(=O)(=O)NCC(F)(F)F	[CH2][N+](=O)[O-] + O=[S](=O)NCC(F)(F)F	281.2
fluoro	O=[N+]([O-])CS(=O)(=O)NCF	[CH2][N+](=O)[O-] + O=[S](=O)NCF	286.5
hydroxymethyl	O=[N+]([O-])CS(=O)(=O)NCCO	[CH2][N+](=O)[O-] + O=[S](=O)NCCO	286.8
bromo	O=[N+]([O-])CS(=O)(=O)NCBr	[CH2][N+](=O)[O-] + O=[S](=O)NCBr	285.0
methyl	CCNS(=O)(=O)C[N+](=O)[O-]	CCN[S](=O)=O + [CH2][N+](=O)[O-]	281.6
amino	NCNS(=O)(=O)C[N+](=O)[O-]	NCN[S](=O)=O + [CH2][N+](=O)[O-]	283.5
dimethylamino	CN(C)CNS(=O)(=O)C[N+](=O)[O-]	CN(C)CN[S](=O)=O + [CH2][N+](=O)[O-]	290.9
ethyl	CCCNS(=O)(=O)C[N+](=O)[O-]	CCCN[S](=O)=O + [CH2][N+](=O)[O-]	283.2
mercapto	O=[N+]([O-])CS(=O)(=O)NCS	[CH2][N+](=O)[O-] + O=[S](=O)NCS	281.2
benzyl	O=[N+]([O-])CS(=O)(=O)NCCc1ccccc1	[CH2][N+](=O)[O-] + O=[S](=O)NCCc1ccccc1	289.8
methoxycarbonyl	COC(=O)CNS(=O)(=O)C[N+](=O)[O-]	COC(=O)CN[S](=O)=O + [CH2][N+](=O)[O-]	278.4
methylsulfonyl	CS(=O)(=O)CNS(=O)(=O)C[N+](=O)[O-]	CS(=O)(=O)CN[S](=O)=O + [CH2][N+](=O)[O-]	284.4
hydroxy	O=[N+]([O-])CS(=O)(=O)NCO	[CH2][N+](=O)[O-] + O=[S](=O)NCO	283.7
isopropyl	CC(C)CNS(=O)(=O)C[N+](=O)[O-]	CC(C)CN[S](=O)=O + [CH2][N+](=O)[O-]	281.5
cyclopropyl	O=[N+]([O-])CS(=O)(=O)NCC1CC1	[CH2][N+](=O)[O-] + O=[S](=O)NCC1CC1	283.6
acetyl	CC(=O)CNS(=O)(=O)C[N+](=O)[O-]	CC(=O)CN[S](=O)=O + [CH2][N+](=O)[O-]	285.6
H	CNS(=O)(=O)C[N+](=O)[O-]	CN[S](=O)=O + [CH2][N+](=O)[O-]	282.0
carbamoyl	NC(=O)CNS(=O)(=O)C[N+](=O)[O-]	NC(=O)CN[S](=O)=O + [CH2][N+](=O)[O-]	285.5
tert-butyl	CC(C)(C)CNS(=O)(=O)C[N+](=O)[O-]	CC(C)(C)CN[S](=O)=O + [CH2][N+](=O)[O-]	283.7
methylthio	CSCNS(=O)(=O)C[N+](=O)[O-]	CSCN[S](=O)=O + [CH2][N+](=O)[O-]	288.6
vinyl	C=CCNS(=O)(=O)C[N+](=O)[O-]	C=CCN[S](=O)=O + [CH2][N+](=O)[O-]	283.8
carboxy	O=C(O)CNS(=O)(=O)C[N+](=O)[O-]	O=C(O)CN[S](=O)=O + [CH2][N+](=O)[O-]	284.1
formyl	O=CCNS(=O)(=O)C[N+](=O)[O-]	O=CCN[S](=O)=O + [CH2][N+](=O)[O-]	282.5
aminomethyl	NCCNS(=O)(=O)C[N+](=O)[O-]	NCCN[S](=O)=O + [CH2][N+](=O)[O-]	282.1
phenyl	O=[N+]([O-])CS(=O)(=O)NCc1ccccc1	[CH2][N+](=O)[O-] + O=[S](=O)NCc1ccccc1	287.8
nitro	O=[N+]([O-])CNS(=O)(=O)C[N+](=O)[O-]	O=[N+]([O-])CN[S](=O)=O + [CH2][N+](=O)[O-]	285.0
chloro	O=[N+]([O-])CS(=O)(=O)NCCl	[CH2][N+](=O)[O-] + O=[S](=O)NCCl	285.1
cyano	N#CCNS(=O)(=O)C[N+](=O)[O-]	N#CCN[S](=O)=O + [CH2][N+](=O)[O-]	286.8
methoxy	COCNS(=O)(=O)C[N+](=O)[O-]	COCN[S](=O)=O + [CH2][N+](=O)[O-]	289.1

substituent	molecule	product	bond dissociation enthalpy (kJ/mol)
4-methoxyphenyl	COc1ccc(CC(=O)CC(O)C#N)cc1	[CH2]c1ccc(OC)cc1 + N#CC(O)C[C]=O	312.0
bromo	N#CC(O)CC(=O)CBr	N#CC(O)C[C]=O + [CH2]Br	348.4
propargyl	C#CCCC(=O)CC(O)C#N	C#CC[CH2] + N#CC(O)C[C]=O	366.1
methylthio	CSCC(=O)CC(O)C#N	[CH2]SC + N#CC(O)C[C]=O	331.0
chloro	N#CC(O)CC(=O)CCl	N#CC(O)C[C]=O + [CH2]Cl	342.3
methoxy	COCC(=O)CC(O)C#N	[CH2]OC + N#CC(O)C[C]=O	342.9
H	CC(=O)CC(O)C#N	[CH3] + N#CC(O)C[C]=O	365.6

substituent	molecule	product	bond dissociation enthalpy (kJ/mol)
carbamoyl	NC(=O)CNS(=O)(=O)c1cccc(C(N)=O)c1	NC(=O)CNS(=O)(=O)c1c[c]cc(C(N)=O)c1 + [H]	473.7
carboxy	NC(=O)CNS(=O)(=O)c1cccc(C(=O)O)c1	NC(=O)CNS(=O)(=O)c1c[c]cc(C(=O)O)c1 + [H]	475.2
nitro	NC(=O)CNS(=O)(=O)c1cccc([N+](=O)[O-])c1	NC(=O)CNS(=O)(=O)c1c[c]cc([N+](=O)[O-])c1 + [H]	477.2
methyl	Cc1cccc(S(=O)(=O)NCC(N)=O)c1	Cc1c[c]cc(S(=O)(=O)NCC(N)=O)c1 + [H]	472.1
H	NC(=O)CNS(=O)(=O)c1ccccc1	NC(=O)CNS(=O)(=O)c1c[c]ccc1 + [H]	472.7
amino	NC(=O)CNS(=O)(=O)c1cccc(N)c1	NC(=O)CNS(=O)(=O)c1c[c]cc(N)c1 + [H]	473.1
methoxy	COc1cccc(S(=O)(=O)NCC(N)=O)c1	COc1c[c]cc(S(=O)(=O)NCC(N)=O)c1 + [H]	472.5
hydroxymethyl	NC(=O)CNS(=O)(=O)c1cccc(CO)c1	NC(=O)CNS(=O)(=O)c1c[c]cc(CO)c1 + [H]	472.9
trifluoromethyl	NC(=O)CNS(=O)(=O)c1cccc(C(F)(F)F)c1	NC(=O)CNS(=O)(=O)c1c[c]cc(C(F)(F)F)c1 + [H]	476.6
acetyl	CC(=O)c1cccc(S(=O)(=O)NCC(N)=O)c1	CC(=O)c1c[c]cc(S(=O)(=O)NCC(N)=O)c1 + [H]	474.0
isopropyl	CC(C)c1cccc(S(=O)(=O)NCC(N)=O)c1	CC(C)c1c[c]cc(S(=O)(=O)NCC(N)=O)c1 + [H]	473.2
methylthio	CSc1cccc(S(=O)(=O)NCC(N)=O)c1	CSc1c[c]cc(S(=O)(=O)NCC(N)=O)c1 + [H]	473.3
methylsulfonyl	CS(=O)(=O)c1cccc(S(=O)(=O)NCC(N)=O)c1	CS(=O)(=O)c1c[c]cc(S(=O)(=O)NCC(N)=O)c1 + [H]	476.3
cyclopropyl	NC(=O)CNS(=O)(=O)c1cccc(C2CC2)c1	NC(=O)CNS(=O)(=O)c1c[c]cc(C2CC2)c1 + [H]	473.6
aminomethyl	NCc1cccc(S(=O)(=O)NCC(N)=O)c1	NCc1c[c]cc(S(=O)(=O)NCC(N)=O)c1 + [H]	474.0
hydroxy	NC(=O)CNS(=O)(=O)c1cccc(O)c1	NC(=O)CNS(=O)(=O)c1c[c]cc(O)c1 + [H]	473.8
acetamido	CC(=O)Nc1cccc(S(=O)(=O)NCC(N)=O)c1	CC(=O)Nc1c[c]cc(S(=O)(=O)NCC(N)=O)c1 + [H]	473.2
mercapto	NC(=O)CNS(=O)(=O)c1cccc(S)c1	NC(=O)CNS(=O)(=O)c1c[c]cc(S)c1 + [H]	474.0
ethynyl	C#Cc1cccc(S(=O)(=O)NCC(N)=O)c1	C#Cc1c[c]cc(S(=O)(=O)NCC(N)=O)c1 + [H]	474.8
acetoxy	CC(=O)Oc1cccc(S(=O)(=O)NCC(N)=O)c1	CC(=O)Oc1c[c]cc(S(=O)(=O)NCC(N)=O)c1 + [H]	475.6
ethyl	CCc1cccc(S(=O)(=O)NCC(N)=O)c1	CCc1c[c]cc(S(=O)(=O)NCC(N)=O)c1 + [H]	473.0
fluoro	NC(=O)CNS(=O)(=O)c1cccc(F)c1	NC(=O)CNS(=O)(=O)c1c[c]cc(F)c1 + [H]	474.0
cyano	N#Cc1cccc(S(=O)(=O)NCC(N)=O)c1	N#Cc1c[c]cc(S(=O)(=O)NCC(N)=O)c1 + [H]	476.7
dimethylamino	CN(C)c1cccc(S(=O)(=O)NCC(N)=O)c1	CN(C)c1c[c]cc(S(=O)(=O)NCC(N)=O)c1 + [H]	471.1
methoxycarbonyl	COC(=O)c1cccc(S(=O)(=O)NCC(N)=O)c1	COC(=O)c1c[c]cc(S(=O)(=O)NCC(N)=O)c1 + [H]	475.0
chloro	NC(=O)CNS(=O)(=O)c1cccc(Cl)c1	NC(=O)CNS(=O)(=O)c1c[c]cc(Cl)c1 + [H]	472.0
vinyl	C=Cc1cccc(S(=O)(=O)NCC(N)=O)c1	C=Cc1c[c]cc(S(=O)(=O)NCC(N)=O)c1 + [H]	472.9
tert-butyl	CC(C)(C)c1cccc(S(=O)(=O)NCC(N)=O)c1	CC(C)(C)c1c[c]cc(S(=O)(=O)NCC(N)=O)c1 + [H]	472.3
formyl	NC(=O)CNS(=O)(=O)c1cccc(C=O)c1	NC(=O)CNS(=O)(=O)c1c[c]cc(C=O)c1 + [H]	475.6
bromo	NC(=O)CNS(=O)(=O)c1cccc(Br)c1	NC(=O)CNS(=O)(=O)c1c[c]cc(Br)c1 + [H]	472.9